Computed isomers of C10H12O (isolated molecules, 298.15 K, ±0.9 kJ/mol)

isomer	enthalpy above the lowest of these (kJ/mol)
C#C/C=C\[C@H](CC=C)OC=C	0.0
C#C/C=C/[C@H](CC=C)OC=C	4.8